**Proton affinities, calculated (isolated molecules, 298.15 K, ±0.6 kcal/mol)**

C=CC(OC(=O)COc1ccccc1)P(C)C:

{"ion_formed": "C=CC(OC(=O)COc1ccccc1)[PH+](C)C", "atom": "P", "proton_affinity_kcal_per_mol": 229.1}
{"ion_formed": "C=CC(OC(=[OH+])COc1ccccc1)P(C)C", "atom": "O", "proton_affinity_kcal_per_mol": 207.3}
{"ion_formed": "C=CC(OC(=O)C[OH+]c1ccccc1)P(C)C", "atom": "O", "proton_affinity_kcal_per_mol": 198.9}
{"ion_formed": "C=CC([OH+]C(=O)COc1ccccc1)P(C)C", "atom": "O", "proton_affinity_kcal_per_mol": 191.8}

C=CC(OC(=O)CP(C)C)C(=O)O:

{"ion_formed": "C=CC(OC(=O)C[PH+](C)C)C(=O)O", "atom": "P", "proton_affinity_kcal_per_mol": 230.0}
{"ion_formed": "C=CC(OC(=[OH+])CP(C)C)C(=O)O", "atom": "O", "proton_affinity_kcal_per_mol": 205.6}
{"ion_formed": "C=CC(OC(=O)CP(C)C)C(O)=[OH+]", "atom": "O", "proton_affinity_kcal_per_mol": 201.2}
{"ion_formed": "C=CC([OH+]C(=O)CP(C)C)C(=O)O", "atom": "O", "proton_affinity_kcal_per_mol": 191.7}

C=CC(OC(=O)CP(C)C)C1CO1:

{"ion_formed": "C=CC(OC(=O)C[PH+](C)C)C1CO1", "atom": "P", "proton_affinity_kcal_per_mol": 231.2}
{"ion_formed": "C=CC(OC(=[OH+])CP(C)C)C1CO1", "atom": "O", "proton_affinity_kcal_per_mol": 212.1}
{"ion_formed": "C=CC([OH+]C(=O)CP(C)C)C1CO1", "atom": "O", "proton_affinity_kcal_per_mol": 192.1}

C=CC(OC(=O)CP(C)C)SC:

{"ion_formed": "C=CC(OC(=O)C[PH+](C)C)SC", "atom": "P", "proton_affinity_kcal_per_mol": 227.9}
{"ion_formed": "C=CC(OC(=[OH+])CP(C)C)SC", "atom": "O", "proton_affinity_kcal_per_mol": 208.0}
{"ion_formed": "C=CC(OC(=O)CP(C)C)[SH+]C", "atom": "S", "proton_affinity_kcal_per_mol": 204.6}
{"ion_formed": "C=CC([OH+]C(=O)CP(C)C)SC", "atom": "O", "proton_affinity_kcal_per_mol": 193.4}

C=CC(OC(=O)CS(C)(=O)=O)C(N)=O:

{"ion_formed": "C=CC(OC(=O)CS(C)(=O)=O)C(N)=[OH+]", "atom": "O", "proton_affinity_kcal_per_mol": 217.5}

C=CC(OC(=O)CS(C)=O)C1CC1:

{"ion_formed": "C=CC(OC(=O)CS(C)=[OH+])C1CC1", "atom": "O", "proton_affinity_kcal_per_mol": 217.6}
{"ion_formed": "C=CC(OC(=[OH+])CS(C)=O)C1CC1", "atom": "O", "proton_affinity_kcal_per_mol": 215.1}

C=CC(OC(=O)CS(C)=O)SC:

{"ion_formed": "C=CC(OC(=O)CS(C)=[OH+])SC", "atom": "O", "proton_affinity_kcal_per_mol": 213.4}
{"ion_formed": "C=CC(OC(=O)CS(C)=O)[SH+]C", "atom": "S", "proton_affinity_kcal_per_mol": 200.2}

C=CC(OC(=O)CS)C(N)=O:

{"ion_formed": "C=CC(OC(=O)CS)C(N)=[OH+]", "atom": "O", "proton_affinity_kcal_per_mol": 214.0}

C=CC(OC(=O)CSC)SC:

{"ion_formed": "C=CC(OC(=O)CSC)[SH+]C", "atom": "S", "proton_affinity_kcal_per_mol": 201.7}
{"ion_formed": "C=CC(OC(=[OH+])CSC)SC", "atom": "O", "proton_affinity_kcal_per_mol": 201.6}
{"ion_formed": "C=CC(OC(=O)C[SH+]C)SC", "atom": "S", "proton_affinity_kcal_per_mol": 199.4}

C=CC(OC(=O)CSC)c1ccc(C)cc1:

{"ion_formed": "C=CC(OC(=[OH+])CSC)c1ccc(C)cc1", "atom": "O", "proton_affinity_kcal_per_mol": 209.8}
{"ion_formed": "C=CC(OC(=O)C[SH+]C)c1ccc(C)cc1", "atom": "S", "proton_affinity_kcal_per_mol": 204.2}

C=CC(OC(=O)C[N+](=O)[O-])Oc1ccccc1:

{"ion_formed": "C=CC(OC(=O)C[N+](=O)[O-])[OH+]c1ccccc1", "atom": "O", "proton_affinity_kcal_per_mol": 192.3}

C=CC(OC(=O)C[SiH3])OC(F)(F)F:

{"ion_formed": "C=CC(OC(=[OH+])C[SiH3])OC(F)(F)F", "atom": "O", "proton_affinity_kcal_per_mol": 198.1}